Conformers (calculated, gas phase, atoms numbered as in the SMILES, hydrogens last, from a machine-learned potential, ±0.004 eV)

C[C@@H]1[C@H](O)[C@]1(F)NC(=O)c1ccc(B(O)O)c(C(F)(F)F)c1NO

| conformer | shape | relative energy (eV) |
| --- | --- | --- |
| 1 | C2-C3-O4-H30 -126°; C3-C5-N7-C8 58°; C5-N7-C8-O9 -24°; N7-C8-C10-C11 138°; C12-C13-B14-O15 88°; hydrogen bond O4-H···O9 1.90 Å | 0.000 |
| 2 | C2-C3-O4-H30 -133°; C3-C5-N7-C8 56°; C5-N7-C8-O9 -7°; N7-C8-C10-C11 50°; C12-C13-B14-O15 87°; hydrogen bond O4-H···O9 2.02 Å; hydrogen bond O24-H···O9 2.10 Å | 0.159 |
| 3 | C2-C3-O4-H30 -128°; C3-C5-N7-C8 54°; C5-N7-C8-O9 -7°; N7-C8-C10-C11 -160°; C12-C13-B14-O15 102°; hydrogen bond O4-H···O9 1.94 Å | 0.240 |
| 4 | C2-C3-O4-H30 -128°; C3-C5-N7-C8 55°; C5-N7-C8-O9 -10°; N7-C8-C10-C11 159°; C12-C13-B14-O15 -107°; hydrogen bond O4-H···O9 1.92 Å | 0.267 |
| 5 | C2-C3-O4-H30 -163°; C3-C5-N7-C8 -136°; C5-N7-C8-O9 -1°; N7-C8-C10-C11 142°; C12-C13-B14-O15 119° | 0.497 |

C[C@@H]1[C@@H](O)CS[C@@H]1CN

| conformer | shape | relative energy (eV) |
| --- | --- | --- |
| 1 | C2-C3-O4-H15 -79°; S6-C7-C8-N9 -62°; C7-C8-N9-H21 65° | 0.000 |
| 2 | C2-C3-O4-H15 75°; S6-C7-C8-N9 66°; C7-C8-N9-H21 175° | 0.003 |
| 3 | C2-C3-O4-H15 63°; S6-C7-C8-N9 58°; C7-C8-N9-H21 174° | 0.034 |
| 4 | C2-C3-O4-H15 -62°; S6-C7-C8-N9 62°; C7-C8-N9-H21 53° | 0.046 |
| 5 | C2-C3-O4-H15 -173°; S6-C7-C8-N9 -59°; C7-C8-N9-H21 52° | 0.065 |

C[C@@H]1[C@H](CN)SC[C@@H]1O

| conformer | shape | relative energy (eV) |
| --- | --- | --- |
| 1 | C2-C3-C4-N5 -66°; C3-C4-N5-H17 170°; C7-C8-O9-H22 -79°; hydrogen bond O9-H···N5 1.83 Å | 0.000 |
| 2 | C2-C3-C4-N5 -177°; C3-C4-N5-H17 -57°; C7-C8-O9-H22 -40° | 0.204 |
| 3 | C2-C3-C4-N5 -178°; C3-C4-N5-H17 -57°; C7-C8-O9-H22 177° | 0.259 |
| 4 | C2-C3-C4-N5 61°; C3-C4-N5-H17 -177°; C7-C8-O9-H22 -61° | 0.262 |
| 5 | C2-C3-C4-N5 179°; C3-C4-N5-H17 65°; C7-C8-O9-H22 68° | 0.263 |

C[C@@H]1[C@H](O)CS[C@H]1CN

| conformer | shape | relative energy (eV) |
| --- | --- | --- |
| 1 | C2-C3-O4-H15 -75°; S6-C7-C8-N9 59°; C7-C8-N9-H21 174° | 0.000 |
| 2 | C2-C3-O4-H15 -74°; S6-C7-C8-N9 -62°; C7-C8-N9-H21 -172° | 0.030 |
| 3 | C2-C3-O4-H15 -75°; S6-C7-C8-N9 59°; C7-C8-N9-H21 66° | 0.032 |
| 4 | C2-C3-O4-H15 -77°; S6-C7-C8-N9 -64°; C7-C8-N9-H21 -72° | 0.085 |
| 5 | C2-C3-O4-H15 -172°; S6-C7-C8-N9 -58°; C7-C8-N9-H21 63° | 0.097 |

C[C@H]1[C@H](CN)SC[C@@H]1O

| conformer | shape | relative energy (eV) |
| --- | --- | --- |
| 1 | C2-C3-C4-N5 -67°; C3-C4-N5-H17 -73°; C7-C8-O9-H22 -81°; hydrogen bond O9-H···N5 1.83 Å | 0.000 |
| 2 | C2-C3-C4-N5 -178°; C3-C4-N5-H17 61°; C7-C8-O9-H22 70° | 0.185 |
| 3 | C2-C3-C4-N5 -56°; C3-C4-N5-H17 -64°; C7-C8-O9-H22 173° | 0.190 |
| 4 | C2-C3-C4-N5 -178°; C3-C4-N5-H17 61°; C7-C8-O9-H22 -59° | 0.196 |

C[C@@H]1[C@@H](OCCO)C[C@@H]2CCC[C@]21CN

| conformer | shape | relative energy (eV) |
| --- | --- | --- |
| 1 | C2-C3-O4-C5 -163°; C3-O4-C5-C6 -171°; O4-C5-C6-O7 62°; C5-C6-O7-H25 -51°; C12-C13-C14-N15 53° | 0.000 |
| 2 | C2-C3-O4-C5 -161°; C3-O4-C5-C6 84°; O4-C5-C6-O7 56°; C5-C6-O7-H25 -42°; C12-C13-C14-N15 -171°; hydrogen bond O7-H···O4 2.27 Å | 0.049 |
| 3 | C2-C3-O4-C5 -147°; C3-O4-C5-C6 -76°; O4-C5-C6-O7 -56°; C5-C6-O7-H25 37°; C12-C13-C14-N15 51° | 0.071 |
| 4 | C2-C3-O4-C5 -164°; C3-O4-C5-C6 -174°; O4-C5-C6-O7 62°; C5-C6-O7-H25 -52°; C12-C13-C14-N15 -47° | 0.074 |
| 5 | C2-C3-O4-C5 -162°; C3-O4-C5-C6 87°; O4-C5-C6-O7 56°; C5-C6-O7-H25 -41°; C12-C13-C14-N15 -168°; hydrogen bond O7-H···O4 2.26 Å | 0.081 |